## Computed conformers (gas phase, atoms numbered as in the SMILES, hydrogens last, machine-learned potential, ±0.1 kcal/mol)

### CC#CCC[C@H](Cl)Cc1ccccc1

conformer: shape | ΔE (kcal/mol)
1: C3-C4-C5-C6 -61°; C4-C5-C6-Cl7 -65°; C5-C6-C8-C9 -66°; C6-C8-C9-C10 106° | 0.00
2: C3-C4-C5-C6 -60°; C4-C5-C6-Cl7 -64°; C5-C6-C8-C9 -174°; C6-C8-C9-C10 -101° | 0.51
3: C3-C4-C5-C6 -60°; C4-C5-C6-Cl7 -64°; C5-C6-C8-C9 53°; C6-C8-C9-C10 86° | 0.73
4: C3-C4-C5-C6 -177°; C4-C5-C6-Cl7 -63°; C5-C6-C8-C9 -66°; C6-C8-C9-C10 104° | 0.80
5: C3-C4-C5-C6 53°; C4-C5-C6-Cl7 -175°; C5-C6-C8-C9 -173°; C6-C8-C9-C10 -101° | 1.04

### CC#CCC[C@H](Cl)Oc1ccccc1

1: C3-C4-C5-C6 58°; C4-C5-C6-Cl7 -177°; C5-C6-O8-C9 -161°; C6-O8-C9-C10 169° | 0.00
2: C3-C4-C5-C6 -59°; C4-C5-C6-Cl7 -65°; C5-C6-O8-C9 -162°; C6-O8-C9-C10 -7° | 0.22
3: C3-C4-C5-C6 57°; C4-C5-C6-Cl7 -178°; C5-C6-O8-C9 -160°; C6-O8-C9-C10 -111° | 0.50
4: C3-C4-C5-C6 178°; C4-C5-C6-Cl7 -177°; C5-C6-O8-C9 -162°; C6-O8-C9-C10 170° | 1.11
5: C3-C4-C5-C6 177°; C4-C5-C6-Cl7 65°; C5-C6-O8-C9 -162°; C6-O8-C9-C10 172° | 1.11

### CC#CCC[C@H](Cl)S(C)(=O)=O

1: C3-C4-C5-C6 -59°; C4-C5-C6-Cl7 -65°; C5-C6-S8-C9 177° | 0.00
2: C3-C4-C5-C6 -58°; C4-C5-C6-Cl7 -66°; C5-C6-S8-C9 66° | 0.86
3: C3-C4-C5-C6 58°; C4-C5-C6-Cl7 -162°; C5-C6-S8-C9 176° | 1.23
4: C3-C4-C5-C6 -177°; C4-C5-C6-Cl7 -66°; C5-C6-S8-C9 178° | 1.49
5: C3-C4-C5-C6 -178°; C4-C5-C6-Cl7 -66°; C5-C6-S8-C9 66° | 1.97

### CC#CCC[C@H](Cl)[S@](C)=O

1: C3-C4-C5-C6 -59°; C4-C5-C6-Cl7 -71°; C5-C6-S8-C9 57° | 0.00
2: C3-C4-C5-C6 -179°; C4-C5-C6-Cl7 -72°; C5-C6-S8-C9 57° | 0.86
3: C3-C4-C5-C6 -176°; C4-C5-C6-Cl7 -62°; C5-C6-S8-C9 177° | 1.90
4: C3-C4-C5-C6 61°; C4-C5-C6-Cl7 -163°; C5-C6-S8-C9 57° | 1.91
5: C3-C4-C5-C6 176°; C4-C5-C6-Cl7 -175°; C5-C6-S8-C9 49° | 2.27

### CC#CCC[C@H](Cl)[S@@](C)=O

1: C3-C4-C5-C6 -58°; C4-C5-C6-Cl7 -65°; C5-C6-S8-C9 -168° | 0.00
2: C3-C4-C5-C6 -59°; C4-C5-C6-Cl7 -66°; C5-C6-S8-C9 -169° | 0.00
3: C3-C4-C5-C6 -177°; C4-C5-C6-Cl7 -67°; C5-C6-S8-C9 -169° | 1.08
4: C3-C4-C5-C6 -178°; C4-C5-C6-Cl7 60°; C5-C6-S8-C9 -166° | 1.29
5: C3-C4-C5-C6 -60°; C4-C5-C6-Cl7 -70°; C5-C6-S8-C9 68° | 2.00

### CC(=O)[C@H](Cl)CCB(O)O

1: C1-C2-C4-Cl5 38°; C2-C4-C6-C7 -57°; C4-C6-C7-B8 -60°; C6-C7-B8-O9 -27°; C7-B8-O9-H19 -178° | 0.00
2: C1-C2-C4-Cl5 38°; C2-C4-C6-C7 -173°; C4-C6-C7-B8 -180°; C6-C7-B8-O9 -180°; C7-B8-O9-H19 0° | 0.39
3: C1-C2-C4-Cl5 36°; C2-C4-C6-C7 -173°; C4-C6-C7-B8 179°; C6-C7-B8-O9 -178°; C7-B8-O9-H19 -180° | 3.08
4: C1-C2-C4-Cl5 66°; C2-C4-C6-C7 -61°; C4-C6-C7-B8 180°; C6-C7-B8-O9 172°; C7-B8-O9-H19 179° | 3.35
5: C1-C2-C4-Cl5 47°; C2-C4-C6-C7 -63°; C4-C6-C7-B8 179°; C6-C7-B8-O9 -16°; C7-B8-O9-H19 -179° | 3.38